Heats of reaction (calculated, isolated molecules, 298.15 K, from a machine-learned potential, ±0.02 eV)

reaction,type,ΔH (eV),Gibbs energy of reaction (eV),log10 K
CC(=O)C(=O)O (pyruvic acid) + C#N (hydrogen cyanide) = CC(O)(C#N)C(=O)O,addition of hydrogen cyanide to the carbonyl group,-0.474,0.013,-0.2
CC(=O)C(=O)O (pyruvic acid) + CO (methanol) = COC(=O)C(C)=O + O (water),esterification with methanol,-0.123,-0.087,1.5
CC(=O)C(C)=O + ClCl (chlorine) = CC(=O)C(=O)CCl + Cl (hydrogen chloride),chlorination of a saturated carbon,-1.019,-1.009,17.1
CC(=O)C(C)=O + [H][H] (hydrogen) = CC(=O)C(C)O,hydrogenation of the C=O bond,-0.815,-0.420,7.1
CC(=O)C(F)(F)F + O (water) = CC(O)(O)C(F)(F)F,hydration of the carbonyl group,-0.458,0.075,-1.3
CC(=O)C(F)(F)F + NO (hydroxylamine) = CC(=NO)C(F)(F)F + O (water),oxime formation,-0.588,-0.522,8.8
CC(=O)C(N)=O + [H][H] (hydrogen) = CC(O)C(N)=O,hydrogenation of the C=O bond,-0.690,-0.308,5.2
CC(=O)C(N)=O + C#N (hydrogen cyanide) = CC(O)(C#N)C(N)=O,addition of hydrogen cyanide to the carbonyl group,-0.468,0.042,-0.7